**Bond dissociation enthalpies (calculated, isolated molecules, 298.15 K, ±3 kJ/mol)**

CC(C)c1cc2ccc(-c3ccccc3)cc2o1

bond	radicals formed	bond dissociation enthalpy (kJ/mol)
C-C	[CH3] + C[CH]c1cc2ccc(-c3ccccc3)cc2o1	308.2
C-C	C[CH]C + [c]1cc2ccc(-c3ccccc3)cc2o1	465.7
C-C	CC(C)c1cc2cc[c]cc2o1 + [c]1ccccc1	495.0
C-H	[CH2]C(C)c1cc2ccc(-c3ccccc3)cc2o1 + [H]	428.4
C-H	C[C](C)c1cc2ccc(-c3ccccc3)cc2o1 + [H]	343.1
C-H	CC(C)c1[c]c2ccc(-c3ccccc3)cc2o1 + [H]	501.7
C-H	CC(C)c1cc2[c]cc(-c3ccccc3)cc2o1 + [H]	473.8
C-H	CC(C)c1cc2c[c]c(-c3ccccc3)cc2o1 + [H]	472.5
C-H	CC(C)c1cc2ccc(-c3[c]cccc3)cc2o1 + [H]	470.3
C-H	CC(C)c1cc2ccc(-c3c[c]ccc3)cc2o1 + [H]	470.6
C-H	CC(C)c1cc2ccc(-c3cc[c]cc3)cc2o1 + [H]	472.5
C-H	CC(C)c1cc2ccc(-c3ccccc3)[c]c2o1 + [H]	480.6

O=CC1CCC(=O)C([N+](=O)[O-])C1

bond	radicals formed	bond dissociation enthalpy (kJ/mol)
C-C	[CH]=O + O=C1CC[CH]CC1[N+](=O)[O-]	343.3
C-H	O=[C]C1CCC(=O)C([N+](=O)[O-])C1 + [H]	377.2
C-H	O=C[C]1CCC(=O)C([N+](=O)[O-])C1 + [H]	371.4
C-H	O=CC1[CH]CC(=O)C([N+](=O)[O-])C1 + [H]	414.5
C-H	O=CC1C[CH]C(=O)C([N+](=O)[O-])C1 + [H]	386.2
C-H	O=CC1CCC(=O)[C]([N+](=O)[O-])C1 + [H]	394.6
C-H	O=CC1[CH]C([N+](=O)[O-])C(=O)CC1 + [H]	419.2
C-N	O=CC1C[CH]C(=O)CC1 + O=[N+][O-]	209.5

CC(=O)C1CCC(=O)C(C(F)(F)F)C1

bond	radicals formed	bond dissociation enthalpy (kJ/mol)
C-C	[CH3] + O=[C]C1CCC(=O)C(C(F)(F)F)C1	354.5
C-C	C[C]=O + O=C1CC[CH]CC1C(F)(F)F	343.0
C-C	CC(=O)C1C[CH]C(=O)CC1 + F[C](F)F	375.2
C-F	CC(=O)C1CCC(=O)C([C](F)F)C1 + [F]	529.8
C-H	[CH2]C(=O)C1CCC(=O)C(C(F)(F)F)C1 + [H]	404.4
C-H	CC(=O)[C]1CCC(=O)C(C(F)(F)F)C1 + [H]	377.5
C-H	CC(=O)C1[CH]CC(=O)C(C(F)(F)F)C1 + [H]	410.4
C-H	CC(=O)C1C[CH]C(=O)C(C(F)(F)F)C1 + [H]	382.1
C-H	CC(=O)C1CCC(=O)[C](C(F)(F)F)C1 + [H]	391.8
C-H	CC(=O)C1[CH]C(C(F)(F)F)C(=O)CC1 + [H]	414.5

N#Cc1ccc(C2=CC2c2ccc(Cl)cc2)cc1

bond	radicals formed	bond dissociation enthalpy (kJ/mol)
C-C	[C]#N + Clc1ccc(C2C=C2c2cc[c]cc2)cc1	557.7
C-C	N#Cc1cc[c]cc1 + Clc1ccc(C2[C]=C2)cc1	485.0
C-C	N#Cc1ccc(C2=C[CH]2)cc1 + Clc1cc[c]cc1	416.9
C-Cl	N#Cc1ccc(C2=CC2c2cc[c]cc2)cc1 + [Cl]	407.0
C-H	N#Cc1[c]cc(C2=CC2c2ccc(Cl)cc2)cc1 + [H]	479.1
C-H	N#Cc1c[c]c(C2=CC2c2ccc(Cl)cc2)cc1 + [H]	480.4
C-H	N#Cc1ccc(C2=[C]C2c2ccc(Cl)cc2)cc1 + [H]	446.3
C-H	N#Cc1ccc(C2=C[C]2c2ccc(Cl)cc2)cc1 + [H]	368.3
C-H	N#Cc1ccc(C2=CC2c2[c]cc(Cl)cc2)cc1 + [H]	472.8
C-H	N#Cc1ccc(C2=CC2c2c[c]c(Cl)cc2)cc1 + [H]	478.1